Bond dissociation enthalpies (calculated, isolated molecules, 298.15 K, from a machine-learned potential, ±0.03 eV)

**O=P(O)(O)Oc1ccc(C(F)(F)F)cc1**

bond: radicals formed, bond dissociation enthalpy (eV)
O-P: O=[P](O)O + [O]c1ccc(C(F)(F)F)cc1, 4.034
C-O: [O]P(=O)(O)O + FC(F)(F)c1cc[c]cc1, 4.621
C-C: O=P(O)(O)Oc1cc[c]cc1 + F[C](F)F, 4.810
C-H: O=P(O)(O)Oc1c[c]c(C(F)(F)F)cc1 + [H], 4.960
C-H: O=P(O)(O)Oc1[c]cc(C(F)(F)F)cc1 + [H], 5.005
O-H: [O]P(=O)(O)Oc1ccc(C(F)(F)F)cc1 + [H], 5.015
C-F: O=P(O)(O)Oc1ccc([C](F)F)cc1 + [F], 5.188
O-P: O=[P](O)Oc1ccc(C(F)(F)F)cc1 + [OH], 5.355

**O=P(O)(O)c1ccc(C(F)(F)F)cc1**

C-P: O=[P](O)O + FC(F)(F)c1cc[c]cc1, 4.433
C-C: O=P(O)(O)c1cc[c]cc1 + F[C](F)F, 4.754
C-H: O=P(O)(O)c1[c]cc(C(F)(F)F)cc1 + [H], 4.938
C-H: O=P(O)(O)c1c[c]c(C(F)(F)F)cc1 + [H], 4.962
O-H: [O]P(=O)(O)c1ccc(C(F)(F)F)cc1 + [H], 4.995
C-F: O=P(O)(O)c1ccc([C](F)F)cc1 + [F], 5.115
O-P: O=[P](O)c1ccc(C(F)(F)F)cc1 + [OH], 5.215

**O=S(=O)(O)Oc1ccc(F)cc1**

O-S: O=[S](=O)O + [O]c1ccc(F)cc1, 2.600
O-S: O=[S](=O)Oc1ccc(F)cc1 + [OH], 4.005
C-O: [O]S(=O)(=O)O + Fc1cc[c]cc1, 4.407
O-H: [O]S(=O)(=O)Oc1ccc(F)cc1 + [H], 4.733
C-H: O=S(=O)(O)Oc1[c]cc(F)cc1 + [H], 5.001
C-H: O=S(=O)(O)Oc1c[c]c(F)cc1 + [H], 5.024
C-F: O=S(=O)(O)Oc1cc[c]cc1 + [F], 5.479

**O=[N+]([O-])Nc1ccc(-c2ccccc2)cc1**

N-N: O=[N+][O-] + [NH]c1ccc(-c2ccccc2)cc1, 1.463
N-H: O=[N+]([O-])[N]c1ccc(-c2ccccc2)cc1 + [H], 3.746
C-N: [NH][N+](=O)[O-] + [c]1ccc(-c2ccccc2)cc1, 4.462
C-H: O=[N+]([O-])Nc1ccc(-c2[c]cccc2)cc1 + [H], 4.880
C-H: O=[N+]([O-])Nc1ccc(-c2c[c]ccc2)cc1 + [H], 4.890
C-H: O=[N+]([O-])Nc1c[c]c(-c2ccccc2)cc1 + [H], 4.901
C-H: O=[N+]([O-])Nc1ccc(-c2cc[c]cc2)cc1 + [H], 4.904
C-H: O=[N+]([O-])Nc1[c]cc(-c2ccccc2)cc1 + [H], 4.925
C-C: O=[N+]([O-])Nc1cc[c]cc1 + [c]1ccccc1, 5.151

**O=[N+]([O-])Nc1ccc(C2CC2)cc1**

N-N: O=[N+][O-] + [NH]c1ccc(C2CC2)cc1, 1.469
N-H: O=[N+]([O-])[N]c1ccc(C2CC2)cc1 + [H], 3.735
C-H: O=[N+]([O-])Nc1ccc([C]2CC2)cc1 + [H], 4.222
C-N: [NH][N+](=O)[O-] + [c]1ccc(C2CC2)cc1, 4.474
C-H: O=[N+]([O-])Nc1ccc(C2[CH]C2)cc1 + [H], 4.698
C-H: O=[N+]([O-])Nc1c[c]c(C2CC2)cc1 + [H], 4.880
C-H: O=[N+]([O-])Nc1[c]cc(C2CC2)cc1 + [H], 4.919
C-C: O=[N+]([O-])Nc1cc[c]cc1 + [CH]1CC1, 4.924

**O=[N+]([O-])Oc1ccc(S)cc1**

N-O: O=[N+][O-] + [O]c1ccc(S)cc1, 0.626
S-H: O=[N+]([O-])Oc1ccc([S])cc1 + [H], 3.519
C-S: O=[N+]([O-])Oc1cc[c]cc1 + [SH], 3.814
C-O: [O][N+](=O)[O-] + Sc1cc[c]cc1, 4.092
C-H: O=[N+]([O-])Oc1c[c]c(S)cc1 + [H], 4.913
C-H: O=[N+]([O-])Oc1[c]cc(S)cc1 + [H], 4.989

**O=[N+]([O-])c1ccc(-c2ccc(CO)cc2)cc1**

C-N: O=[N+][O-] + OCc1ccc(-c2cc[c]cc2)cc1, 3.211
C-O: [CH2]c1ccc(-c2ccc([N+](=O)[O-])cc2)cc1 + [OH], 3.489
C-H: O=[N+]([O-])c1ccc(-c2ccc([CH]O)cc2)cc1 + [H], 3.553
C-C: O=[N+]([O-])c1ccc(-c2cc[c]cc2)cc1 + [CH2]O, 4.316
O-H: [O]Cc1ccc(-c2ccc([N+](=O)[O-])cc2)cc1 + [H], 4.558
C-H: O=[N+]([O-])c1ccc(-c2[c]cc(CO)cc2)cc1 + [H], 4.876
C-H: O=[N+]([O-])c1ccc(-c2c[c]c(CO)cc2)cc1 + [H], 4.898
C-H: O=[N+]([O-])c1c[c]c(-c2ccc(CO)cc2)cc1 + [H], 4.911
C-H: O=[N+]([O-])c1[c]cc(-c2ccc(CO)cc2)cc1 + [H], 5.008
C-C: O=[N+]([O-])c1cc[c]cc1 + OCc1cc[c]cc1, 5.164

**O=[N+]([O-])c1ccc(-c2ccco2)cc1**

C-N: O=[N+][O-] + [c]1ccc(-c2ccco2)cc1, 3.222
C-H: O=[N+]([O-])c1c[c]c(-c2ccco2)cc1 + [H], 4.924
C-H: O=[N+]([O-])c1[c]cc(-c2ccco2)cc1 + [H], 5.015
C-H: O=[N+]([O-])c1ccc(-c2[c]cco2)cc1 + [H], 5.194
C-H: O=[N+]([O-])c1ccc(-c2cc[c]o2)cc1 + [H], 5.213
C-H: O=[N+]([O-])c1ccc(-c2c[c]co2)cc1 + [H], 5.219
C-C: O=[N+]([O-])c1cc[c]cc1 + [c]1ccco1, 5.577